# Computed bond strengths (isolated molecules, 298.15 K, from a machine-learned potential, ±1.8 kJ/mol)

## CC(C)(Cc1ccccc1)c1ccccc1

bond: radicals formed | bond dissociation enthalpy (kJ/mol)
C-H: CC(C)(Cc1ccccc1)c1cc[c]cc1 + hydrogen atom, [H] | 472.4
C-H: CC(C)(Cc1cc[c]cc1)c1ccccc1 + hydrogen atom, [H] | 471.7
C-H: CC(C)(Cc1c[c]ccc1)c1ccccc1 + hydrogen atom, [H] | 470.2
C-H: CC(C)(Cc1ccccc1)c1c[c]ccc1 + hydrogen atom, [H] | 470.0
C-H: CC(C)(Cc1[c]cccc1)c1ccccc1 + hydrogen atom, [H] | 469.7
C-H: CC(C)(Cc1ccccc1)c1[c]cccc1 + hydrogen atom, [H] | 464.6
C-C: [CH2]C(C)(C)c1ccccc1 + phenyl radical, [c]1ccccc1 | 435.4
C-H: [CH2]C(C)(Cc1ccccc1)c1ccccc1 + hydrogen atom, [H] | 428.6
C-C: C[C](C)Cc1ccccc1 + phenyl radical, [c]1ccccc1 | 413.4
C-H: CC(C)([CH]c1ccccc1)c1ccccc1 + hydrogen atom, [H] | 375.0
C-C: methyl radical, [CH3] + C[C](Cc1ccccc1)c1ccccc1 | 319.7
C-C: C[C](C)c1ccccc1 + benzyl radical, [CH2]c1ccccc1 | 269.4

## CC(C)(Cl)CBr

C-H: [CH2]C(C)(Cl)CBr + hydrogen atom, [H] | 426.4
C-H: CC(C)(Cl)[CH]Br + hydrogen atom, [H] | 415.1
C-C: C[C](C)Cl + [CH2]Br | 364.5
C-C: methyl radical, [CH3] + C[C](Cl)CBr | 356.5
C-Cl: C[C](C)CBr + chlorine atom, [Cl] | 334.6
C-Br: [CH2]C(C)(C)Cl + bromine atom, [Br] | 294.9

## CC(C)(Cl)CCO

O-H: CC(C)(Cl)CC[O] + hydrogen atom, [H] | 437.6
C-H: [CH2]C(C)(Cl)CCO + hydrogen atom, [H] | 424.9
C-H: CC(C)(Cl)[CH]CO + hydrogen atom, [H] | 411.0
C-O: [CH2]CC(C)(C)Cl + hydroxyl radical, [OH] | 391.0
C-H: CC(C)(Cl)C[CH]O + hydrogen atom, [H] | 389.0
C-C: C[C](C)Cl + [CH2]CO | 362.4
C-C: methyl radical, [CH3] + C[C](Cl)CCO | 361.7
C-C: [CH2]C(C)(C)Cl + [CH2]O | 357.8
C-Cl: C[C](C)CCO + chlorine atom, [Cl] | 355.7

## CC(C)(Cl)CCc1ccccc1

C-H: CC(C)(Cl)CCc1cc[c]cc1 + hydrogen atom, [H] | 472.4
C-H: CC(C)(Cl)CCc1c[c]ccc1 + hydrogen atom, [H] | 470.6
C-H: CC(C)(Cl)CCc1[c]cccc1 + hydrogen atom, [H] | 470.4
C-C: [CH2]CC(C)(C)Cl + phenyl radical, [c]1ccccc1 | 429.3
C-H: [CH2]C(C)(Cl)CCc1ccccc1 + hydrogen atom, [H] | 425.8
C-H: CC(C)(Cl)[CH]Cc1ccccc1 + hydrogen atom, [H] | 411.4
C-H: CC(C)(Cl)C[CH]c1ccccc1 + hydrogen atom, [H] | 366.9
C-C: C[C](C)Cl + [CH2]Cc1ccccc1 | 366.0
C-C: methyl radical, [CH3] + C[C](Cl)CCc1ccccc1 | 361.7
C-Cl: C[C](C)CCc1ccccc1 + chlorine atom, [Cl] | 354.9
C-C: [CH2]C(C)(C)Cl + benzyl radical, [CH2]c1ccccc1 | 322.2

## CC(C)(Cl)CF

C-F: [CH2]C(C)(C)Cl + fluorine atom, [F] | 469.9
C-H: [CH2]C(C)(Cl)CF + hydrogen atom, [H] | 427.6
C-H: CC(C)(Cl)[CH]F + hydrogen atom, [H] | 417.1
C-C: C[C](C)Cl + [CH2]F | 373.3
C-C: methyl radical, [CH3] + C[C](Cl)CF | 371.9
C-Cl: C[C](C)CF + chlorine atom, [Cl] | 355.1

## CC(C)(Cl)CN

C-H: [CH2]C(C)(Cl)CN + hydrogen atom, [H] | 424.0
N-H: CC(C)(Cl)C[NH] + hydrogen atom, [H] | 418.4
C-H: CC(C)(Cl)[CH]N + hydrogen atom, [H] | 380.1
C-C: methyl radical, [CH3] + C[C](Cl)CN | 370.5
C-Cl: C[C](C)CN + chlorine atom, [Cl] | 362.4
C-N: [CH2]C(C)(C)Cl + amino radical, [NH2] | 361.4
C-C: C[C](C)Cl + [CH2]N | 338.9

## CC(C)(Cl)CS

C-H: [CH2]C(C)(Cl)CS + hydrogen atom, [H] | 425.2
C-H: CC(C)(Cl)[CH]S + hydrogen atom, [H] | 392.7
S-H: CC(C)(Cl)C[S] + hydrogen atom, [H] | 363.0
C-C: methyl radical, [CH3] + C[C](Cl)CS | 361.2
C-Cl: C[C](C)CS + chlorine atom, [Cl] | 348.4
C-C: C[C](C)Cl + [CH2]S | 339.2
C-S: [CH2]C(C)(C)Cl + sulfanyl radical, [SH] | 311.4

## CC(C)(Cl)CS(C)(=O)=O

C-H: [CH2]S(=O)(=O)CC(C)(C)Cl + hydrogen atom, [H] | 437.8
C-H: [CH2]C(C)(Cl)CS(C)(=O)=O + hydrogen atom, [H] | 426.0
C-H: CC(C)(Cl)[CH]S(C)(=O)=O + hydrogen atom, [H] | 419.6
C-C: C[C](C)Cl + [CH2]S(C)(=O)=O | 365.6
C-C: methyl radical, [CH3] + C[C](Cl)CS(C)(=O)=O | 351.0
C-Cl: C[C](C)CS(C)(=O)=O + chlorine atom, [Cl] | 335.7
C-S: CC(C)(Cl)C[S](=O)=O + methyl radical, [CH3] | 298.7
C-S: [CH2]C(C)(C)Cl + C[S](=O)=O | 288.0